## Geometry of ONc1cccc(O)c1COc1cncnc1, C11H11N3O3, computed (gas phase, Å, at the energy minimum)

Rotational constants (GHz): 0.685, 0.365, 0.292

28
ONc1cccc(O)c1COc1cncnc1 C11H11N3O3
H 0.100 4.456 -2.467
H -2.405 0.795 2.532
H -1.046 -3.331 -1.045
H -3.510 -0.811 1.410
H 0.841 0.806 2.094
C -0.027 -1.808 0.059
C -0.139 -0.725 0.948
N 1.272 -2.183 -0.331
H -3.276 -2.692 -0.178
C 0.449 3.627 -1.868
O 1.273 -3.050 -1.451
C 1.089 0.013 1.394
C -1.403 -0.393 1.426
C 1.976 1.992 -1.549
C 1.306 1.588 -0.396
C -2.399 -2.148 0.141
C 0.164 2.297 -0.048
N -0.265 3.325 -0.790
C -2.538 -1.093 1.029
O -1.483 0.650 2.309
H 1.824 -1.374 -0.589
C -1.152 -2.517 -0.349
H 1.789 -0.671 1.869
H 2.873 1.472 -1.863
N 1.557 3.010 -2.290
H 1.706 -3.837 -1.114
O 1.844 0.546 0.290
H -0.421 2.055 0.827